Computed electron affinities of radicals (isolated molecules, 298.15 K, from a machine-learned potential, ±2 kJ/mol)

| radical | anion | electron affinity (kJ/mol) |
| --- | --- | --- |
| CCS(=O)(=O)N[CH]C#N | CCS(=O)(=O)N[CH-]C#N | 206 |
| CS(=O)[CH]OC=Cc1ccncc1 | CS(=O)[CH-]OC=Cc1ccncc1 | 213 |
| [CH2]S(=O)COC=Cc1ccncc1 | [CH2-]S(=O)COC=Cc1ccncc1 | 217 |
| C[CH]S(=O)(=O)NCC#N | C[CH-]S(=O)(=O)NCC#N | 223 |
| NC(=O)N1CCC([O])C1 | NC(=O)N1CCC([O-])C1 | 237 |
| [O]CCC1=CC(=O)C=CC1=O | O=C1C=CC(=O)C(CC[O-])=C1 | 238 |
| [NH]C(=O)N1CCC(O)C1 | [NH-]C(=O)N1CCC(O)C1 | 265 |
| [CH2]C(=O)Oc1nc(C=O)c[nH]1 | [CH2-]C(=O)Oc1nc(C=O)c[nH]1 | 280 |
| C=C[C](SC#N)S(C)(=O)=O | C=C[C-](SC#N)S(C)(=O)=O | 292 |
| [CH2]S(=O)(=O)C(C=C)SC#N | C=CC(SC#N)S([CH2-])(=O)=O | 296 |
| CC(=O)OC1=NC(C=O)=C[N]1 | CC(=O)Oc1nc(C=O)c[n-]1 | 332 |
| CCS(=O)(=O)[N]CC#N | CCS(=O)(=O)[N-]CC#N | 345 |